# Enthalpies of isomers (computed, gas phase, 298.15 K)

## C12H12N4O2S (±0.3 kcal/mol)

isomer: relative enthalpy (kcal/mol)
Cc1cccc(S(C)(=O)=O)c1/N=C/c1cncnn1: 0.0
Cc1cccc(S(C)(=O)=O)c1/N=C\c1cncnn1: 1.7

## C14H14O3 (±0.3 kcal/mol)

CC#C/C=C\C(=O)OCc1ccc(OC)cc1: 2.0
CC#C/C=C/C(=O)OCc1ccc(OC)cc1: 0.0

## C7H12N2O4 (±0.2 kcal/mol)

CO/C(CC(=O)O)=N/CNC(C)=O: 0.0
CO/C(CC(=O)O)=N\CNC(C)=O: 4.0

## C3H7FOSSi (±0.3 kcal/mol)

O=C(C[SiH3])SCF: 0.0
O=C(CF)SC[SiH3]: 2.3

## C17H16O (±0.3 kcal/mol)

c1ccc(C[C@H]2[C@H]3[C@@H](Oc4ccccc4)[C@@H]23)cc1: 0.0
c1ccc(C[C@H]2[C@H]3[C@H](Oc4ccccc4)[C@@H]23)cc1: 1.6

## C14H26N2O (±0.7 kcal/mol)

CC(=O)[C@H]1CC[C@@H](CNC2CCCCCC2)N1: 10.3
NC[C@]12CCC[C@]13CCC[C@@H]3N[C@H](CCO)C2: 0.0
CN[C@H]1C[C@]1(/C=N/O)CCCC1CCCCC1: 55.6

## C7H13NO3 (±0.5 kcal/mol)

CCCN(C=O)CCC(=O)O: 0.5
COCCN(C=O)CC(C)=O: 30.3
O=CN(CCCO)C[C@H]1CO1: 47.8
CC(C)CC(=N)OCC(=O)O: 9.6
CCCOC(=N)CC(=O)OC: 19.9
CC(=O)COC(=N)CCCO: 29.3
COCOC(=N)CCC(C)=O: 33.8
CC(C)CN(C=O)CC(=O)O: 0.0
CC(=O)CCC(=N)OCCO: 27.0
N=C(C[C@H]1CO1)OCCCO: 57.7
COCC(=N)OCCC(C)=O: 39.4
CC(C)COC(=N)CC(=O)O: 8.4

## C13H12N2OSi (±0.7 kcal/mol)

N#Cc1ccc([SiH2]OCc2ccncc2)cc1: 0.0
N#Cc1ccc(CO[SiH2]c2ccncc2)cc1: 0.3